## Conformers of NN[C@@H]1CCCCC[C@@H]1Sc1c[nH]cn1 (calculated, gas phase, atoms numbered as in the SMILES, hydrogens last, from a machine-learned potential, ±0.1 kcal/mol)

conformer: shape, energy above the lowest (kcal/mol)
1: H16-N1-N2-C3 146°; N1-N2-C3-C4 -175°; C8-C9-S10-C11 110°; C9-S10-C11-C12 -130°; hydrogen bond N1-H···N15 2.27 Å, 0.00
2: H16-N1-N2-C3 88°; N1-N2-C3-C4 73°; C8-C9-S10-C11 66°; C9-S10-C11-C12 -129°, 3.02
3: H16-N1-N2-C3 81°; N1-N2-C3-C4 -72°; C8-C9-S10-C11 -38°; C9-S10-C11-C12 114°; hydrogen bond N2-H···N15 2.12 Å, 3.08
4: H16-N1-N2-C3 -149°; N1-N2-C3-C4 -57°; C8-C9-S10-C11 147°; C9-S10-C11-C12 -86°; hydrogen bond N2-H···N15 2.25 Å, 4.97
5: H16-N1-N2-C3 -83°; N1-N2-C3-C4 -55°; C8-C9-S10-C11 73°; C9-S10-C11-C12 -133°, 5.33